# Bonds broken and formed (computed, gas phase, 298.15 K, bond dissociation enthalpies in kJ/mol, from a machine-learned potential, ±2 kJ/mol)

C=C(C)C1C=C1C(C)(C)C + Br (hydrogen bromide) -> CBr (bromomethane) + C=C(C)C1C=C1C(C)C; broken C-C in C=C(C)C1C=C1C(C)(C)C 308.0, Br-H in Br (hydrogen bromide) 364.7; formed C-Br in CBr (bromomethane) 293.5, C-H in C=C(C)C1C=C1C(C)C 346.5; ΔH 672.7 - 640.0 = 32.7 kJ/mol

FC(F)(F)c1cocc1C(F)(F)F + ClCl (chlorine) -> FC(F)(F)c1coc(Cl)c1C(F)(F)F + Cl (hydrogen chloride); broken C-H in FC(F)(F)c1cocc1C(F)(F)F 511.2, Cl-Cl in ClCl (chlorine) 242.0; formed C-Cl in FC(F)(F)c1coc(Cl)c1C(F)(F)F 420.1, H-Cl in Cl (hydrogen chloride) 431.1; ΔH 753.2 - 851.2 = -98.0 kJ/mol